Bonds broken and formed, calculated (gas phase, 298.15 K, bond dissociation enthalpies in kJ/mol, ±2 kJ/mol)

CC(=O)CNC(=O)CC=O + O → O=CCC(=O)NO + CC(C)=O: ΔH 178 kJ/mol
  broken: N-C in CC(=O)CNC(=O)CC=O 388, O-H in O 496
  formed: N-O in O=CCC(=O)NO 303, C-H in CC(C)=O 403

CC(=O)CNC(=O)CCN + C → CC(=O)CCN + CC(=O)CN: ΔH 76 kJ/mol
  broken: C-N in CC(=O)CNC(=O)CCN 414, C-H in C 438
  formed: C-C in CC(=O)CCN 356, N-H in CC(=O)CN 420